Calculated geometry (gas phase, Å, at the energy minimum):

20
C6H9F2NO2
H -0.560 0.635 0.113
H 2.512 0.501 3.578
H 1.549 -1.618 -0.231
C 0.788 0.378 2.255
F 0.923 1.470 4.301
H -2.786 -0.218 -3.795
O 1.455 -0.621 1.521
H -1.237 -1.069 -3.972
H -0.275 0.149 2.364
C -1.416 0.250 -2.249
C -1.710 -0.136 -3.675
O -2.030 1.124 -1.667
F 1.118 -0.707 4.311
N -0.392 -0.436 -1.655
C 0.010 -0.158 -0.343
C 0.999 -0.825 0.255
H -1.360 0.662 -4.328
H 0.082 -1.150 -2.179
C 1.427 0.413 3.617
H 0.901 1.356 1.781
SMILES: CC(=O)N/C=C/OCC(F)F

24
C7H13NO3
H -1.482 -1.923 4.333
H -0.426 -2.356 2.989
O -1.275 -0.254 0.753
C 1.959 1.228 -4.205
H -0.024 1.104 1.667
C 1.794 1.094 -2.713
H -0.136 0.006 3.854
H 1.106 0.684 -0.294
N 0.573 0.639 -2.300
H -1.764 0.367 3.285
H -2.345 -1.723 1.685
C 0.286 0.432 -0.945
O -2.440 -2.079 2.573
H 2.475 2.161 -4.413
H -0.127 0.437 -2.990
H -1.696 -0.273 -1.223
H 0.593 -0.556 1.569
C -0.898 -0.030 -0.535
C -0.301 0.050 1.750
C -0.889 -0.259 3.108
O 2.688 1.353 -1.929
C -1.270 -1.720 3.284
H 1.013 1.205 -4.743
H 2.586 0.412 -4.559
SMILES: CC(=O)N/C=C/OCCCO

25
C7H14N2O2
C -0.813 1.802 -3.067
H -2.878 0.289 -2.206
H 0.196 1.817 -0.657
C -2.865 1.339 -1.897
C -0.778 1.325 -0.722
H 3.653 -2.733 2.967
N -1.518 1.877 -1.796
H 0.182 2.230 -2.955
H -3.427 1.924 -2.623
C 0.662 -0.166 1.135
H 1.708 -0.275 2.903
N 1.414 -0.833 2.124
H -1.329 1.468 0.212
C 1.794 -2.141 2.127
H 0.285 -1.775 -0.194
O 1.498 -2.921 1.240
H -3.361 1.422 -0.931
H 2.653 -1.822 4.111
H -0.713 0.775 -3.433
O -0.566 -0.079 -0.916
C 0.154 -0.731 0.030
C 2.635 -2.559 3.310
H 0.525 0.880 1.356
H -1.357 2.385 -3.809
H 2.246 -3.499 3.692
SMILES: CC(=O)N/C=C/OCN(C)C

25
C7H14N2O2
H 0.995 2.671 -1.201
C 0.010 -0.341 -1.572
H -0.275 1.670 1.448
C 0.961 -3.066 0.636
C -2.141 1.766 -0.507
H 2.333 -2.237 2.108
H -0.544 -0.131 -2.477
H -2.073 0.751 -0.096
C 0.131 2.017 -1.278
N -0.890 2.498 -0.415
H 0.471 3.215 0.995
H -2.448 1.697 -1.550
C 0.131 -1.573 -1.080
H -0.241 2.003 -2.304
H 1.310 -1.038 0.523
H -1.213 3.171 1.527
C -0.451 2.637 0.962
C 1.752 -3.137 1.917
H 2.414 -3.997 1.870
O 0.435 -4.044 0.139
N 0.858 -1.820 0.084
H -2.910 2.308 0.041
H -0.310 -2.434 -1.551
O 0.639 0.707 -0.960
H 1.059 -3.292 2.742
SMILES: CC(=O)N/C=C\OCN(C)C

28
C12H12N2O2
C 1.539 0.668 -0.280
H 2.837 0.419 -1.897
C -1.245 1.058 1.054
H -0.641 2.907 1.947
N 2.432 -0.034 -1.098
H 1.154 0.069 0.528
H 1.598 2.502 -1.346
N -5.043 -2.575 -0.080
H 4.062 -1.284 -2.585
H -0.644 -0.294 2.609
H -3.809 0.508 -1.103
C -2.137 1.277 0.005
C 3.722 -1.967 -1.810
C -2.327 -1.049 1.526
C -3.215 -0.822 0.475
C -3.118 0.344 -0.289
H 3.224 -2.816 -2.274
H -2.399 -1.960 2.102
C -4.226 -1.793 0.169
C -1.346 -0.108 1.807
C -0.195 2.090 1.382
O 2.320 -1.933 0.126
H 0.598 1.645 1.990
O 0.358 2.707 0.233
H -2.048 2.177 -0.588
C 2.768 -1.332 -0.832
C 1.204 1.940 -0.511
H 4.580 -2.345 -1.260
SMILES: CC(=O)N/C=C/OCc1ccc(C#N)cc1

26
C10H12N2O2
H 3.436 4.051 -2.080
H -1.173 0.143 2.498
C 2.727 3.250 -2.267
C 0.878 0.227 0.981
H 0.916 -0.566 1.713
C 2.988 2.139 -1.282
H -2.249 0.914 1.332
H 0.989 2.104 -0.779
H 1.713 3.641 -2.211
N 1.885 1.678 -0.616
H 2.936 0.243 0.496
C 1.957 0.656 0.328
C -1.414 -1.577 -0.352
C -2.626 -1.972 1.658
C -1.417 0.219 1.435
O -0.340 0.808 0.733
H -3.639 -3.863 1.702
H 2.908 2.872 -3.271
O 4.096 1.674 -1.100
C -1.847 -2.826 -0.788
H -1.545 -3.194 -1.760
N -2.632 -3.635 -0.075
C -3.007 -3.197 1.130
H -0.773 -0.971 -0.975
C -1.813 -1.134 0.902
H -2.957 -1.682 2.647
SMILES: CC(=O)N/C=C\OCc1ccncc1